Reaction enthalpies from bond strengths, computed (isolated molecules, 298.15 K, bond dissociation enthalpies in kJ/mol, ±2 kJ/mol):

N#Cc1ccc(C=CCO)cc1 + [H][H] -> O + CC=Cc1ccc(C#N)cc1; broken O-C in N#Cc1ccc(C=CCO)cc1 310, H-H in [H][H] 435; formed O-H in O 496, C-H in CC=Cc1ccc(C#N)cc1 346; ΔH 745 - 842 = -97 kJ/mol

N#COCc1cnc[nH]1 + Cl -> N#COCCl + c1c[nH]cn1; broken C-C in N#COCc1cnc[nH]1 478, Cl-H in Cl 431; formed C-Cl in N#COCCl 347, C-H in c1c[nH]cn1 504; ΔH 909 - 851 = 58 kJ/mol

CCc1cc(O)on1 + Cl -> CCc1cc(Cl)on1 + O; broken C-O in CCc1cc(O)on1 495, Cl-H in Cl 431; formed C-Cl in CCc1cc(Cl)on1 415, O-H in O 496; ΔH 926 - 911 = 15 kJ/mol

CCc1ncccc1CN + ClCl -> Cl + CCc1nc(Cl)ccc1CN; broken H-C in CCc1ncccc1CN 447, Cl-Cl in ClCl 242; formed H-Cl in Cl 431, C-Cl in CCc1nc(Cl)ccc1CN 389; ΔH 689 - 820 = -131 kJ/mol